**Enthalpies of isomers of C9H16N2O, computed (gas phase, 298.15 K, from a machine-learned potential, ±0.02 eV)**

| isomer | ΔH relative to the lowest isomer listed (eV) |
| --- | --- |
| CN(CC(C)(C)C)C(=O)CC#N | 0.000 |
| CN(CC#N)C(=O)CC(C)(C)C | 0.084 |
| C=C[C@@H](N/C=C\C(N)=O)C(C)C | 0.239 |
| C=C[C@@H](N/C=C/C(C)C)C(N)=O | 0.630 |
| CN(/C=C/C(N)=O)CC1CCC1 | 0.933 |
| CN(C)/C=N/C(=O)CC1CCC1 | 1.022 |
| C=C[C@@H](CC(C)=O)N/C=C/CN | 1.510 |
| C=C[C@@H](N/C=C\N(C)C)[C@H]1CO1 | 3.192 |